**Calculated electron affinities of radicals (isolated molecules, 298.15 K, machine-learned potential, ±2 kJ/mol)**

| radical | anion | electron affinity (kJ/mol) |
| --- | --- | --- |
| CC([NH])c1ccc(F)cc1 | CC([NH-])c1ccc(F)cc1 | 122 |